**Bond dissociation enthalpies, computed (isolated molecules, 298.15 K, ±0.5 kcal/mol)**

SC1CCCC(C2CC2)N1:

bond  radicals formed                              bond dissociation enthalpy (kcal/mol)
C-S   sulfanyl radical, [SH] + [CH]1CCCC(C2CC2)N1  69.3
S-H   [S]C1CCCC(C2CC2)N1 + hydrogen atom, [H]      87.0
C-H   S[C]1CCCC(C2CC2)N1 + hydrogen atom, [H]      88.4
C-H   SC1CCC[C](C2CC2)N1 + hydrogen atom, [H]      90.7
C-C   SC1CCC[CH]N1 + [CH]1CC1                      93.4
N-H   SC1CCCC(C2CC2)[N]1 + hydrogen atom, [H]      97.7
C-H   SC1[CH]CCC(C2CC2)N1 + hydrogen atom, [H]     98.3
C-H   SC1C[CH]CC(C2CC2)N1 + hydrogen atom, [H]     98.6
C-H   SC1CC[CH]C(C2CC2)N1 + hydrogen atom, [H]     100.7
C-H   SC1CCCC([C]2CC2)N1 + hydrogen atom, [H]      107.8
C-H   SC1CCCC(C2[CH]C2)N1 + hydrogen atom, [H]     109.3

SC1CCCC(S)N1:

bond  radicals formed                        bond dissociation enthalpy (kcal/mol)
C-S   sulfanyl radical, [SH] + SC1CCC[CH]N1  69.2
S-H   [S]C1CCCC(S)N1 + hydrogen atom, [H]    87.2
C-H   S[C]1CCCC(S)N1 + hydrogen atom, [H]    88.9
N-H   SC1CCCC(S)[N]1 + hydrogen atom, [H]    98.5
C-H   SC1C[CH]CC(S)N1 + hydrogen atom, [H]   99.1
C-H   SC1[CH]CCC(S)N1 + hydrogen atom, [H]   99.4

SC1CCCC(c2ccccc2)N1:

bond  radicals formed                                 bond dissociation enthalpy (kcal/mol)
C-S   sulfanyl radical, [SH] + [CH]1CCCC(c2ccccc2)N1  69.4
C-H   SC1CCC[C](c2ccccc2)N1 + hydrogen atom, [H]      83.1
S-H   [S]C1CCCC(c2ccccc2)N1 + hydrogen atom, [H]      87.2
C-H   S[C]1CCCC(c2ccccc2)N1 + hydrogen atom, [H]      88.6
C-C   SC1CCC[CH]N1 + phenyl radical, [c]1ccccc1       96.8
N-H   SC1CCCC(c2ccccc2)[N]1 + hydrogen atom, [H]      97.2
C-H   SC1[CH]CCC(c2ccccc2)N1 + hydrogen atom, [H]     98.5
C-H   SC1C[CH]CC(c2ccccc2)N1 + hydrogen atom, [H]     98.8
C-H   SC1CC[CH]C(c2ccccc2)N1 + hydrogen atom, [H]     101.0
C-H   SC1CCCC(c2[c]cccc2)N1 + hydrogen atom, [H]      112.6
C-H   SC1CCCC(c2c[c]ccc2)N1 + hydrogen atom, [H]      112.6
C-H   SC1CCCC(c2cc[c]cc2)N1 + hydrogen atom, [H]      112.8

c1ccc(C2CCCC(C3CC3)N2)cc1:

bond  radicals formed                                    bond dissociation enthalpy (kcal/mol)
C-H   c1ccc([C]2CCCC(C3CC3)N2)cc1 + hydrogen atom, [H]   82.3
C-H   c1ccc(C2CCC[C](C3CC3)N2)cc1 + hydrogen atom, [H]   91.0
C-C   [CH]1CCCC(c2ccccc2)N1 + [CH]1CC1                   93.3
N-H   c1ccc(C2CCCC(C3CC3)[N]2)cc1 + hydrogen atom, [H]   96.1
C-C   phenyl radical, [c]1ccccc1 + [CH]1CCCC(C2CC2)N1    96.6
C-H   [CH]1CC(c2ccccc2)NC(C2CC2)C1 + hydrogen atom, [H]  98.9
C-H   [CH]1CCC(c2ccccc2)NC1C1CC1 + hydrogen atom, [H]    100.8
C-H   [CH]1CCC(C2CC2)NC1c1ccccc1 + hydrogen atom, [H]    100.9
C-H   c1ccc(C2CCCC([C]3CC3)N2)cc1 + hydrogen atom, [H]   107.7
C-H   [CH]1CC1C1CCCC(c2ccccc2)N1 + hydrogen atom, [H]    108.9
C-H   [c]1cccc(C2CCCC(C3CC3)N2)c1 + hydrogen atom, [H]   112.3
C-H   [c]1ccccc1C1CCCC(C2CC2)N1 + hydrogen atom, [H]     112.5
C-H   [c]1ccc(C2CCCC(C3CC3)N2)cc1 + hydrogen atom, [H]   112.7

c1ccc(CC2CCCCN2)cc1:

bond  radicals formed                              bond dissociation enthalpy (kcal/mol)
C-C   benzyl radical, [CH2]c1ccccc1 + [CH]1CCCCN1  71.0
C-H   [CH](c1ccccc1)C1CCCCN1 + hydrogen atom, [H]  89.3
C-H   c1ccc(C[C]2CCCCN2)cc1 + hydrogen atom, [H]   89.6
C-H   [CH]1CCCC(Cc2ccccc2)N1 + hydrogen atom, [H]  90.4
N-H   c1ccc(CC2CCCC[N]2)cc1 + hydrogen atom, [H]   94.4
C-H   [CH]1CCNC(Cc2ccccc2)C1 + hydrogen atom, [H]  97.4
C-H   [CH]1CCC(Cc2ccccc2)NC1 + hydrogen atom, [H]  99.6
C-H   [CH]1CCCNC1Cc1ccccc1 + hydrogen atom, [H]    100.0
C-C   phenyl radical, [c]1ccccc1 + [CH2]C1CCCCN1   102.9
C-H   [c]1ccccc1CC1CCCCN1 + hydrogen atom, [H]     112.3
C-H   [c]1cccc(CC2CCCCN2)c1 + hydrogen atom, [H]   112.4
C-H   [c]1ccc(CC2CCCCN2)cc1 + hydrogen atom, [H]   112.8

BrC1=NNCC1:

bond  radicals formed                     bond dissociation enthalpy (kcal/mol)
C-Br  bromine atom, [Br] + [C]1=NNCC1     81.2
C-H   BrC1=NNC[CH]1 + hydrogen atom, [H]  82.6
N-H   BrC1=N[N]CC1 + hydrogen atom, [H]   86.0
C-H   BrC1=NN[CH]C1 + hydrogen atom, [H]  90.4